Geometry, computed (isolated molecules, Å, at the energy minimum)

24
C9H11NO2S
H 1.6064 -0.9296 0.0001
H 0.0186 3.0513 -2.6548
O -0.8868 -0.9690 -3.2693
C 0.6059 -1.3639 -0.0390
H -2.5097 -1.1859 3.8104
H -0.6419 0.9859 -0.1232
N -0.1543 -0.7694 -1.1218
C -1.6325 -1.1137 3.1904
H 1.5465 -0.3772 2.4919
C 0.5155 -0.6949 2.4395
C 0.8654 1.4317 -1.5736
O 1.9312 0.8871 -1.7438
H -1.1894 0.8799 -1.7990
C 0.6568 2.9057 -1.7825
C -0.0517 -1.1741 1.2925
H 0.1440 3.3466 -0.9278
S -1.7054 -1.5784 1.5426
H -0.1458 -2.5214 -2.1874
H -0.1385 -0.3143 4.5241
C -0.3635 0.6523 -1.1261
C -0.3917 -0.6636 3.5355
H 0.7153 -2.4246 -0.2684
C -0.4056 -1.4563 -2.2671
H 1.6113 3.3961 -1.9433
SMILES: CC(=O)CN(C=O)Cc1cccs1

20
C6H9N3O2
H -1.5225 -0.5499 3.5321
H 1.9845 -1.1461 -1.6532
H 0.6709 1.5960 0.2551
C -1.6643 -0.8875 2.5081
N 3.4866 1.6309 -1.7329
H -2.6782 -0.6572 2.1911
N -1.0740 0.5577 0.6401
H 1.9811 -0.5292 0.0064
O 0.5789 -0.3906 1.8445
O -1.5482 -0.0918 -2.2689
H 0.1329 -1.1078 -2.8014
C -0.1428 1.1316 -0.2948
H -2.0297 0.4705 0.3420
H -1.5112 -1.9637 2.4886
C 2.7573 0.7860 -1.4325
C -0.3742 -0.3803 -2.1521
N 0.4346 0.1558 -1.2040
H -0.6723 1.8790 -0.8780
C -0.6160 -0.2371 1.6465
C 1.8067 -0.2664 -1.0367
SMILES: CC(=O)NCN(C=O)CC#N

22
C6H10N2O4
C -1.4315 0.4669 1.1995
C -1.9594 -0.3107 -0.0030
O 1.9774 0.5645 -0.9651
H -1.4739 1.9887 0.0641
O -1.2508 1.7696 0.9933
N 0.9464 -1.1293 0.1087
H 0.6419 -1.4452 1.0153
C 2.4241 0.3171 1.3851
H -2.8683 0.1615 -0.3728
H 3.2304 1.0197 1.2075
O -1.1661 -0.0567 2.2507
H 1.6703 0.7830 2.0214
H 0.6405 -1.2946 -1.9279
H -0.3809 -2.3338 -0.9114
C 0.0644 -1.3467 -1.0085
C -0.8573 0.7429 -1.8733
H -0.1026 0.6377 -2.6559
C 1.7911 -0.0449 0.0720
H 2.8014 -0.5657 1.8977
O -1.5263 1.7570 -1.7245
N -0.9952 -0.3551 -1.0903
H -2.1755 -1.3261 0.3174
SMILES: CC(=O)NCN(C=O)CC(=O)O

22
C6H9F3N2O2
F 0.8661 1.6616 3.2238
C 0.6214 2.1570 2.0070
H -1.2032 -0.8806 -3.9001
C -0.3192 1.2691 1.2211
O 0.2663 -2.2382 1.5641
H 1.9783 -0.8593 0.2304
H -2.1826 -1.5076 -2.5813
F 1.8010 2.2981 1.3928
H -1.2425 1.1940 1.7932
H 0.4957 -2.0605 -1.0836
C -1.1608 -1.3701 -2.9313
F 0.0936 3.3728 2.1608
N 0.4936 -1.0597 -1.1747
C -0.4438 -0.4660 -1.9649
H -0.8187 -0.8478 2.5791
H 1.4351 0.6569 -0.5251
O -0.6806 0.7291 -1.8873
N 0.2314 -0.0429 1.0009
H -0.6847 -2.3424 -3.0303
C 1.1181 -0.2999 -0.1246
C -0.1280 -1.1065 1.7647
H -0.5366 1.7428 0.2652
SMILES: CC(=O)NCN(C=O)CC(F)(F)F

23
C7H11N3O2
H 0.6309 0.5217 -1.4366
H 1.1393 -2.6364 1.1110
H 2.8115 -2.4835 0.5151
H 0.0115 -0.6702 1.7011
H -2.3484 -0.0146 -1.8893
H -1.0179 -0.7268 -2.8084
H 1.1940 1.7913 0.6083
C -1.3173 -0.3567 -1.8287
C -1.2480 -1.4535 -0.8665
C -0.4159 0.8168 -1.4263
C 1.8150 -0.6290 0.7479
H -0.1136 1.7883 1.8082
H -0.5689 1.6129 -2.1544
N 0.6971 -0.0551 1.2964
O -2.7575 2.0833 -0.7536
C 2.0574 -2.0539 1.1652
H 2.4208 -2.0716 2.1921
C 0.2949 1.2764 0.9392
N -1.1798 -2.2887 -0.0698
H -2.0375 2.3014 1.1348
C -1.9086 1.9394 0.1049
O 2.5606 -0.0122 0.0074
N -0.7197 1.3207 -0.0980
SMILES: CC(=O)NCN(C=O)CCC#N

22
C6H11FN2O2
H 2.1778 -2.1559 -0.3609
H -1.4291 -0.6989 1.0227
H -1.2557 1.6765 -2.7345
H 1.9724 -1.5557 1.7458
H 1.9021 0.7630 2.5765
N -1.1254 -0.0657 -0.9049
C 1.0643 -0.9657 1.6205
H -1.4617 -1.9771 -0.2219
O 0.6574 -2.1916 -1.7138
C -0.9664 -1.0690 0.1130
H -0.8877 -0.3398 -1.8426
H -2.2835 2.7372 -1.7482
H 0.5476 1.1322 1.4725
O -1.4375 1.6411 0.5459
F 2.3268 0.7486 0.6091
H -0.5346 2.9028 -1.6731
C -1.3060 1.2466 -0.6030
C 1.1323 -1.9444 -0.6190
N 0.4232 -1.3931 0.3944
H 0.4095 -1.1809 2.4666
C 1.4208 0.5032 1.6338
C -1.3465 2.1867 -1.7789
SMILES: CC(=O)NCN(C=O)CCF